# Computed bonds broken and formed (gas phase, 298.15 K, bond dissociation enthalpies in kJ/mol, ±2 kJ/mol)

COC(C)(O)C(C)C + [H][H] -> C + CC(C)C(C)(O)O
Broken: C-O in COC(C)(O)C(C)C 345.4, H-H in [H][H] 435.4
Formed: C-H in C 438.0, O-H in CC(C)C(C)(O)O 444.5
ΔH = 780.8 - 882.5 = -101.7 kJ/mol

C=CC(C)(O)C#N + Br -> C=CC(C)(O)Br + C#N
Broken: C-C in C=CC(C)(O)C#N 405.3, Br-H in Br 364.7
Formed: C-Br in C=CC(C)(O)Br 223.2, C-H in C#N 528.3
ΔH = 770.0 - 751.5 = 18.5 kJ/mol

COCNS(=O)(=O)c1cccc(OC)c1 + O -> COCO + COc1cccc(S(N)(=O)=O)c1
Broken: C-N in COCNS(=O)(=O)c1cccc(OC)c1 373.5, O-H in O 496.4
Formed: C-O in COCO 408.7, N-H in COc1cccc(S(N)(=O)=O)c1 442.5
ΔH = 869.9 - 851.2 = 18.7 kJ/mol

O=NOCC(=O)OCC(=O)O + O -> O=NOCO + O=COCC(=O)O
Broken: C-C in O=NOCC(=O)OCC(=O)O 375.9, O-H in O 496.4
Formed: C-O in O=NOCO 407.6, C-H in O=COCC(=O)O 420.2
ΔH = 872.3 - 827.8 = 44.5 kJ/mol

CC(C)(C)CCCCC=O + N -> NC=O + CCCCC(C)(C)C
Broken: C-C in CC(C)(C)CCCCC=O 350.7, N-H in N 448.6
Formed: C-N in NC=O 416.0, C-H in CCCCC(C)(C)C 424.0
ΔH = 799.3 - 840.0 = -40.7 kJ/mol